**Vibrations of C#C[C@H]1CC(=O)N(SC)C1, C7H9NOS, computed (isolated molecules, harmonic)**

Frequencies (harmonic, cm-1): 54, 77, 109, 127, 164, 182, 240, 256, 313, 388, 448, 513, 520, 602, 625, 656, 658, 717, 744, 876, 924, 974, 979, 988, 1052, 1066, 1111, 1177, 1190, 1234, 1249, 1275, 1327, 1344, 1362, 1399, 1466, 1473, 1492, 1531, 1789, 2179, 3030, 3045, 3058, 3070, 3127, 3140, 3148, 3150, 3462
Zero-point energy: 389.3 kJ/mol
Entropy at 298.15 K (vibrations below 60 cm^-1 counted as 60): 426.3 J/(mol K)
Rotational constants (GHz): 2.326, 0.693, 0.598